Isomers (computed, gas phase, 298.15 K)

C15H23BrN4O2 (±1.3 kJ/mol)

isomer,enthalpy above the lowest of these (kJ/mol)
C#CC(=C)N1C[C@H](CC)[C@]2(/C=N/OCN)COCN[C@H]2[C@H]1Br,0
C#CC(=C)N1C[C@H](CC)[C@]2(/C=N\OCN)COCN[C@@H]2[C@@H]1Br,45
C#CC(=C)N1C[C@H](CC)[C@]2(/C=N/OCN)COCN[C@@H]2[C@@H]1Br,19
C#CC(=C)N1C[C@H](CC)[C@@]2(/C=N/OCN)COCN[C@H]2[C@@H]1Br,40

C11H19NO2 (±1 kJ/mol)

isomer,enthalpy above the lowest of these (kJ/mol)
COC(=O)N1C[C@H]2CCCCC[C@@H]2C1,0
COC(=O)N1C[C@@H]2CCCCC[C@@H]2C1,3

C5H11ClO (±1.4 kJ/mol)

isomer,enthalpy above the lowest of these (kJ/mol)
OCCCCCCl,25
CCC[C@H](Cl)CO,8
CC[C@H](CO)CCl,18
COCCCCCl,62
CCCC[C@H](O)Cl,0

C12H16N2O (±3 kJ/mol)

isomer,enthalpy above the lowest of these (kJ/mol)
ONc1ccccc1/C=N/C1CCCC1,221
NCN1C[C@H](Cc2ccccc2)CC1=O,0
CN(C)[C@](O)(C#N)CCc1ccccc1,120
C=CCCC(=O)NCc1ccc(N)cc1,51
O=CN1CCN(Cc2ccccc2)CC1,65
O=C(NCc1ccccc1)NC1CCC1,61
CC(=O)N/C=C\c1cccc(N(C)C)c1,78
ON[C@H]1CC[C@@H]2CNc3ccccc3[C@@H]21,174

C12H21N2OP (±1.1 kJ/mol)

isomer,enthalpy above the lowest of these (kJ/mol)
CCc1cc(/C=N\O)c([P@](C)CC(C)C)[nH]1,3
CCc1cc(/C=N/O)c([P@](C)CC(C)C)[nH]1,0

C4H5BrO (±1.2 kJ/mol)

isomer,enthalpy above the lowest of these (kJ/mol)
C#C[C@H](Br)CO,126
Br/C=C\[C@H]1CO1,124
CC(=O)/C=C/Br,0
OCC#CCBr,135